Proton affinities, computed (isolated molecules, 298.15 K, machine-learned potential, ±0.5 kcal/mol)

**COC(=O)c1cc(CO)cc(C(C)C)c1**

ion formed	atom	proton affinity (kcal/mol)
COC(=[OH+])c1cc(CO)cc(C(C)C)c1	O	208.6
COC(=O)c1cc(C[OH2+])cc(C(C)C)c1	O	192.5

**C#CCC(=O)C=C(O)c1cccs1**

ion formed	atom	proton affinity (kcal/mol)
C#CCC(=[OH+])C=C(O)c1cccs1	O	212.3

**COC(CC(=O)O)(OC)c1ccco1**

ion formed	atom	proton affinity (kcal/mol)
COC(CC(=O)O)([OH+]C)c1ccco1	O	212.2
COC(CC(O)=[OH+])(OC)c1ccco1	O	211.8

**CCc1csc(OC)n1**

ion formed	atom	proton affinity (kcal/mol)
CCc1csc(OC)[nH+]1	N	223.7
CCc1csc([OH+]C)n1	O	177.9

**C#CCNCCl**

ion formed	atom	proton affinity (kcal/mol)
C#CC[NH2+]CCl	N	207.4

**CC(=O)Nc1cc(F)on1**

ion formed	atom	proton affinity (kcal/mol)
CC(=O)Nc1cc(F)o[nH+]1	N	209.9
CC(=[OH+])Nc1cc(F)on1	O	207.4

**C#Cc1ccnc(C(C)C)c1**

ion formed	atom	proton affinity (kcal/mol)
C#Cc1cc[nH+]c(C(C)C)c1	N	227.5

**NCn1ncnn1**

ion formed	atom	proton affinity (kcal/mol)
NCn1nc[nH+]n1	N	208.1
NCn1ncn[nH+]1	N	199.4
[NH3+]Cn1ncnn1	N	198.8
NCn1nnc[nH+]1	N	197.8

**CC(=O)c1cc2ccc(C(N)=O)cc2o1**

ion formed	atom	proton affinity (kcal/mol)
CC(=O)c1cc2ccc(C(N)=[OH+])cc2o1	O	212.4

**CON1CCC(C(=O)O)C1**

ion formed	atom	proton affinity (kcal/mol)
CO[NH+]1CCC(C(=O)O)C1	N	224.2
CON1CCC(C(O)=[OH+])C1	O	212.5
C[OH+]N1CCC(C(=O)O)C1	O	209.4

**CC(=O)Oc1cccc(C(=O)CBr)c1**

ion formed	atom	proton affinity (kcal/mol)
CC(=O)Oc1cccc(C(=[OH+])CBr)c1	O	205.1
CC(=[OH+])Oc1cccc(C(=O)CBr)c1	O	197.2